Conformers (computed, isolated molecules, atoms numbered as in the SMILES, hydrogens last, from a machine-learned potential, ±0.1 kcal/mol):

C[Si](C)(C)c1cncc(C(=O)Nc2nccs2)c1:

conformer: shape | relative energy (kcal/mol)
1: C1-Si2-C5-C6 -52°; C8-C9-C10-O11 -157°; C9-C10-N12-C13 -179°; C10-N12-C13-N14 -179° | 0.00
2: C1-Si2-C5-C6 63°; C8-C9-C10-O11 -21°; C9-C10-N12-C13 179°; C10-N12-C13-N14 179° | 0.51
3: C1-Si2-C5-C6 -5°; C8-C9-C10-O11 -23°; C9-C10-N12-C13 180°; C10-N12-C13-N14 179° | 0.57
4: C1-Si2-C5-C6 58°; C8-C9-C10-O11 44°; C9-C10-N12-C13 29°; C10-N12-C13-N14 -178° | 6.47
5: C1-Si2-C5-C6 103°; C8-C9-C10-O11 -132°; C9-C10-N12-C13 30°; C10-N12-C13-N14 -179° | 6.58

C[Si](C)(C)c1cnccn1:

1: C1-Si2-C5-C6 1° | 0.00
2: C1-Si2-C5-C6 179° | 0.89

C[Si](C)(C)c1cncnc1B(O)O:

1: C1-Si2-C5-C6 -117°; N9-C10-B11-O12 -1°; C10-B11-O12-H25 0°; C10-B11-O13-H26 180°; hydrogen bond O12-H···N9 2.10 Å | 0.00
2: C1-Si2-C5-C6 103°; N9-C10-B11-O12 -123°; C10-B11-O12-H25 178°; C10-B11-O13-H26 -176° | 9.18

C[Si](C)(C)c1cncnc1[P@@](CS)[C@@H](O)C#N:

1: C1-Si2-C5-C6 2°; N9-C10-P11-C12 -58°; C10-P11-C12-S13 161°; P11-C12-S13-H31 -79°; C10-P11-C14-O15 -63°; hydrogen bond O15-H···N9 1.91 Å | 0.00
2: C1-Si2-C5-C6 -170°; N9-C10-P11-C12 -65°; C10-P11-C12-S13 -74°; P11-C12-S13-H31 -61°; C10-P11-C14-O15 -61°; hydrogen bond O15-H···N9 1.89 Å | 3.15
3: C1-Si2-C5-C6 1°; N9-C10-P11-C12 -49°; C10-P11-C12-S13 -77°; P11-C12-S13-H31 166°; C10-P11-C14-O15 78° | 6.51

C[Si](C)(C)c1cnnc(CCCc2ccncc2N)n1:

1: C1-Si2-C5-C6 -36°; N8-C9-C10-C11 115°; C9-C10-C11-C12 -60°; C10-C11-C12-C13 77°; C11-C12-C13-C14 63° | 0.00
2: C1-Si2-C5-C6 0°; N8-C9-C10-C11 93°; C9-C10-C11-C12 76°; C10-C11-C12-C13 70°; C11-C12-C13-C14 74°; hydrogen bond N19-H···N20 2.08 Å | 1.21
3: C1-Si2-C5-C6 2°; N8-C9-C10-C11 93°; C9-C10-C11-C12 -75°; C10-C11-C12-C13 -70°; C11-C12-C13-C14 -72°; hydrogen bond N19-H···N8 2.08 Å | 1.31

C[Si](C)(C)c1cnnnc1C(/N=N/c1cccnn1)=N\O:

1: C1-Si2-C5-C6 109°; N9-C10-C11-N12 90°; C10-C11-N12-N13 5°; N12-N13-C14-C15 23°; C11-N20-O21-H35 178° | 0.00
2: C1-Si2-C5-C6 3°; N9-C10-C11-N12 92°; C10-C11-N12-N13 -3°; N12-N13-C14-C15 141°; C11-N20-O21-H35 179° | 1.48
3: C1-Si2-C5-C6 160°; N9-C10-C11-N12 103°; C10-C11-N12-N13 -4°; N12-N13-C14-C15 136°; C11-N20-O21-H35 179° | 1.78